## Calculated tautomeric equilibria (gas phase, 298.15 K, machine-learned potential, ±2 kJ/mol)

tautomer A	tautomer B	ΔH (A to B) (kJ/mol)	ΔG (A to B) (kJ/mol)
CC(O)=NC1CCCCNCC1	CC(=O)NC1CCCCNCC1	-55.8	-57.3
C=C(O)NC1CCCCNCC1	CC(=O)NC1CCCCNCC1	-105.1	-108.3
C=C(O)NC1CCCCOC1	CC(=O)NC1CCCCOC1	-108.1	-110.6
CC(O)=NC1CCCCOC1	CC(=O)NC1CCCCOC1	-55.3	-56.4
C=C(O)NC1CCCNC(C=NOC(F)F)C1	CC(=O)NC1CCCNC(C=NOC(F)F)C1	-121.5	-122.1
CC(O)=NC1CCCNC(C=NOC(F)F)C1	CC(=O)NC1CCCNC(C=NOC(F)F)C1	-66.3	-68.2